# Bond lengths and angles (calculated, gas phase, atoms numbered as in the SMILES, hydrogens last)

## C#Cc1oc(C)cc1Oc1ccc(O)cc1

| bond | length (Å) |
| --- | --- |
| C1#C2 | 1.208 |
| C2-C3 | 1.408 |
| C3:O4 | 1.381 |
| O4:C5 | 1.354 |
| C5-C6 | 1.481 |
| C5:C7 | 1.357 |
| C7:C8 | 1.425 |
| C8-O9 | 1.354 |
| O9-C10 | 1.390 |
| C10:C11 | 1.384 |
| C11:C12 | 1.389 |
| C12:C13 | 1.391 |
| C13-O14 | 1.365 |
| C13:C15 | 1.391 |
| C15:C16 | 1.387 |
| C8:C3 | 1.370 |
| C16:C10 | 1.386 |

| angle | value (degrees) |
| --- | --- |
| C1-C2-C3 | 179.0 |
| C2-C3-O4 | 117.1 |
| C2-C3-C8 | 134.7 |
| O4-C3-C8 | 108.2 |
| C3-O4-C5 | 107.7 |
| O4-C5-C6 | 116.5 |
| O4-C5-C7 | 110.7 |
| C6-C5-C7 | 132.8 |
| C5-C7-C8 | 106.0 |
| C7-C8-O9 | 121.8 |
| C7-C8-C3 | 107.4 |
| O9-C8-C3 | 130.8 |
| C8-O9-C10 | 115.8 |
| O9-C10-C11 | 119.7 |

## C=C[C@@H](O/C=C/[SiH3])S(C)(=O)=O

| bond | length (Å) |
| --- | --- |
| C1=C2 | 1.331 |
| C2-C3 | 1.493 |
| C3-O4 | 1.400 |
| O4-C5 | 1.372 |
| C5=C6 | 1.333 |
| C6-Si7 | 1.845 |
| C3-S8 | 1.820 |
| S8-C9 | 1.763 |
| S8=O10 | 1.434 |
| S8=O11 | 1.434 |

| angle | value (degrees) |
| --- | --- |
| C1-C2-C3 | 123.6 |
| C2-C3-O4 | 111.0 |
| C2-C3-S8 | 110.6 |
| O4-C3-S8 | 109.7 |
| C3-O4-C5 | 116.7 |
| O4-C5-C6 | 121.1 |
| C5-C6-Si7 | 120.6 |
| C3-S8-C9 | 103.4 |
| C3-S8-O10 | 107.1 |
| C3-S8-O11 | 106.9 |
| C9-S8-O10 | 109.4 |
| C9-S8-O11 | 108.3 |
| O10-S8-O11 | 120.3 |